Enthalpies of isomers, calculated (gas phase, 298.15 K):

**C16H30N4O4 (±1 kcal/mol)**

isomer: ΔH relative to the lowest isomer listed (kcal/mol)
- CN(C)[C@H]1C[C@@H](/C=C/NO)[C@H](/C=N/O)[C@@]2(CO)CCCC[C@@]12NO: 95.8
- CO[C@H]1C[C@H]2N[C@@H](CO)[C@@H](OC(=O)[C@H]3CCCN3)[C@@H]2CC[C@@H]1NN: 0.0

**C8H13NO2 (±0.2 kcal/mol)**

- NC[C@H]1CCC(=O)[C@@H](C=O)C1: 0.0
- NC[C@H]1CCC(=O)[C@H](C=O)C1: 0.3

**C7H8N2O3 (±0.2 kcal/mol)**

- N#CC[C@H]1C(=O)NC(=O)[C@@H]1CO: 0.0
- N#CC[C@H]1C(=O)NC(=O)[C@H]1CO: 1.0

**C9H19NO2S2 (±0.2 kcal/mol)**

- CO[C@H]1CC[C@H](SC)[C@@H](CO)[C@H](S)N1: 1.3
- CO[C@H]1CC[C@H](SC)[C@H](CO)[C@@H](S)N1: 3.5
- CO[C@H]1CC[C@@H](SC)[C@H](CO)[C@H](S)N1: 0.0
- CO[C@H]1CC[C@H](SC)[C@@H](CO)[C@@H](S)N1: 1.0